Distorted molecules, calculated positions (Å) and forces (meV/Å, ±9). Atoms in the order of the SMILES, hydrogens last

## CS[C@@H]1C[C@H]1CC(C)=O

Energy above the relaxed shape: 405 meV

atom x y z Fx Fy Fz
C1 -1.836 -0.563 -2.299 -3209 120 32
S2 -2.837 -0.676 -0.732 1241 -46 -527
C3 -1.447 -0.760 0.389 -318 -605 240
C4 -1.669 -0.120 1.750 1216 -1022 96
C5 -0.703 0.470 0.775 136 1462 -836
C6 0.793 0.408 1.011 -1738 -1115 2101
C7 1.601 0.540 -0.184 998 519 -2628
C8 3.095 0.398 -0.002 560 2620 -1731
O9 1.136 0.763 -1.304 247 -249 1303
H10 -1.358 -1.487 -2.489 657 -745 -113
H11 -2.628 -0.395 -3.079 906 -125 546
H12 -1.204 0.275 -2.228 917 769 13
H13 -0.867 -1.697 0.383 -388 465 -61
H14 -1.264 -0.661 2.608 -136 246 -263
H15 -2.597 0.349 1.906 -853 553 142
H16 -1.012 1.403 0.250 112 -858 499
H17 1.057 1.163 1.768 216 -159 -264
H18 1.012 -0.586 1.493 65 816 -344
H19 3.471 1.197 0.688 -314 -679 -523
H20 3.618 0.518 -1.011 -802 -154 1442
H21 3.333 -0.524 0.404 487 -1816 878

## CC#C[C@@H]1CC[C@H](N(C)C)C1

Energy above the relaxed shape: 1038 meV

atom x y z Fx Fy Fz
C1 -2.016 -0.585 -4.662 -37 -125 8
C2 -1.702 -0.581 -3.236 -37 -19 -136
C3 -1.441 -0.581 -2.057 341 1166 164
C4 -1.056 -0.343 -0.664 -1868 -8642 -469
C5 -1.721 0.635 0.127 -539 2960 919
C6 -0.847 0.784 1.388 3 52 178
C7 0.404 -0.094 1.156 40 -60 116
N8 1.628 0.557 1.603 11 31 18
C9 2.798 -0.238 1.264 -37 -10 0
C10 1.595 0.756 3.043 21 -24 4
C11 0.383 -0.399 -0.340 1115 1493 -6
H12 -2.543 -1.496 -4.940 -6 1 -33
H13 -1.106 -0.525 -5.257 -1 -3 13
H14 -2.646 0.264 -4.923 9 -7 31
H15 -1.457 -1.482 -0.176 847 2577 -907
H16 -1.642 1.523 -0.500 -299 700 380
H17 -2.775 0.483 0.349 117 -229 -205
H18 -0.535 1.818 1.522 10 12 10
H19 -1.382 0.480 2.287 3 8 -38
H20 0.279 -1.050 1.700 -3 28 -49
H21 2.745 -1.254 1.688 7 0 3
H22 3.687 0.249 1.660 8 4 -7
H23 2.904 -0.318 0.185 -2 7 -4
H24 1.521 -0.199 3.588 -7 6 4
H25 2.507 1.259 3.360 -4 3 1
H26 0.747 1.376 3.323 -10 7 -3
H27 0.775 0.459 -0.892 739 108 159
H28 0.952 -1.284 -0.617 -419 -46 -153

## CC(=O)C(=O)CCC(=O)Cl

Energy above the relaxed shape: 1246 meV

atom x y z Fx Fy Fz
C1 -1.169 1.446 2.332 -1333 314 -1578
C2 -0.990 1.263 0.828 -3494 3076 230
O3 -1.432 2.112 0.025 1314 -1685 1194
C4 -0.512 -0.032 0.338 1917 1796 -4113
O5 -0.180 -0.905 1.045 272 -2503 2139
C6 -0.204 -0.031 -1.206 3253 -1056 1627
C7 0.653 -1.316 -1.618 -2261 1364 8322
C8 2.024 -1.247 -1.036 1121 2138 950
O9 2.527 -0.306 -0.437 -1257 -1998 -1263
Cl10 2.944 -2.698 -1.327 276 -368 -37
H11 -1.689 2.389 2.548 468 -257 -239
H12 -0.198 1.410 2.702 1521 -59 1335
H13 -1.777 0.636 2.722 233 -251 83
H14 -1.111 -0.077 -1.663 -2556 19 -1688
H15 0.339 0.882 -1.529 -559 -460 495
H16 0.596 -1.402 -2.562 216 -814 -6910
H17 0.110 -2.196 -1.151 870 745 -548

## Fc1ccc(/C=C/[C@@H]2C[C@@H]2Br)cc1

Energy above the relaxed shape: 394 meV

atom x y z Fx Fy Fz
F1 3.044 3.994 1.362 152 -338 -108
C2 2.346 2.898 1.019 -2049 1684 511
C3 2.922 1.752 0.663 6985 70 58
C4 2.294 0.628 0.311 -2001 -1619 -519
C5 0.897 0.639 0.320 -263 -320 -98
C6 0.166 -0.583 -0.033 -98 29 21
C7 -1.100 -0.852 0.306 34 -2 -11
C8 -1.827 -2.082 -0.075 -22 -16 -5
C9 -1.526 -2.810 -1.360 -5 9 27
C10 -2.818 -2.076 -1.207 -27 3 -12
Br11 -3.109 -0.478 -2.210 4 -12 9
C12 0.246 1.828 0.666 -36 10 7
C13 0.963 2.961 1.021 -218 289 98
H14 4.110 1.749 0.667 -2547 35 -2
H15 2.814 -0.281 0.032 100 182 57
H16 0.721 -1.322 -0.600 8 -6 -7
H17 -1.656 -0.147 0.914 -2 2 3
H18 -2.144 -2.697 0.760 3 3 -2
H19 -1.559 -3.889 -1.370 4 -14 -5
H20 -0.794 -2.362 -2.014 12 7 -10
H21 -3.736 -2.630 -1.097 22 8 -3
H22 -0.833 1.876 0.638 7 -1 -1
H23 0.469 3.884 1.286 -64 0 -6

## C=C[C@@H](CC)OC/C=C\[S@@](C)=O

Energy above the relaxed shape: 5452 meV

atom x y z Fx Fy Fz
C1 -0.215 2.949 -2.246 -3406 -7470 -441
C2 -0.675 1.653 -1.704 1902 4478 -7898
C3 -0.756 1.161 -0.422 6686 4371 4381
C4 -1.986 0.672 -0.098 2675 -8637 7843
C5 -2.206 0.320 1.484 7145 2793 -452
O6 0.311 0.222 -0.165 -1824 -1239 692
C7 1.642 0.599 -0.255 -3097 5977 -1851
C8 2.483 -0.450 -0.039 3945 -300 -1719
C9 2.362 -1.482 0.678 1321 -6874 3186
S10 1.048 -1.913 1.768 -951 -1788 320
C11 0.136 -2.948 0.482 -3696 4509 64
O12 1.585 -2.931 2.769 -331 1317 -1424
H13 -0.145 3.582 -1.498 915 3783 2995
H14 -0.509 3.200 -3.268 721 -87 407
H15 -0.888 0.920 -2.492 -148 51 158
H16 -0.492 2.202 0.300 -736 -2598 -1319
H17 -2.277 -0.258 -0.456 332 -1968 -1690
H18 -2.681 1.187 -0.318 -8698 7471 -3076
H19 -2.093 1.304 2.090 -498 -1704 -857
H20 -3.012 -0.223 1.720 -3182 -1693 566
H21 -1.219 -0.332 1.793 -2497 1555 -623
H22 1.888 1.418 0.468 -302 -210 -160
H23 1.741 1.114 -1.267 553 -748 958
H24 3.448 -0.346 -0.477 656 91 -664
H25 3.137 -2.434 0.784 -1559 2881 -414
H26 -0.225 -2.270 -0.442 1214 -1326 2112
H27 -0.836 -3.209 0.995 1318 -317 -472
H28 0.743 -3.705 0.179 1545 -2312 -623

## C=CC#CCN(C)C

Energy above the relaxed shape: 1942 meV

atom x y z Fx Fy Fz
C1 -2.419 -1.146 2.444 3 -11 3
C2 -1.155 -0.747 2.624 5 -7 -3
C3 -0.413 -0.006 1.657 50 83 -57
C4 0.246 0.632 0.865 -116 28 84
C5 1.022 1.364 -0.153 -674 1609 337
N6 1.080 0.717 -1.457 -520 1926 1853
C7 1.714 -0.452 -1.084 430 -3829 -8254
C8 -0.241 0.583 -2.045 43 -355 5
H9 -2.953 -0.917 1.534 -7 2 2
H10 -2.931 -1.710 3.209 2 7 -11
H11 -0.639 -0.991 3.543 0 1 13
H12 0.590 2.356 -0.283 -40 165 181
H13 2.042 1.498 0.207 -41 28 -31
H14 1.847 -0.975 -2.392 -86 723 3010
H15 2.739 -0.447 -0.961 1831 585 1219
H16 1.192 -1.299 -0.773 -1091 -941 1614
H17 -0.895 -0.087 -1.470 27 38 -25
H18 -0.142 0.188 -3.055 74 -53 12
H19 -0.716 1.562 -2.104 107 1 52

## CC(=O)NCNC(=O)[C@@H](N)C(C)=O

Energy above the relaxed shape: 245 meV

atom x y z Fx Fy Fz
C1 -0.191 4.186 0.611 -1983 -2468 5066
C2 0.665 2.953 0.941 -7 607 -715
O3 1.853 2.947 0.675 163 -141 104
N4 0.055 1.890 1.544 -120 295 -13
C5 0.782 0.661 1.726 20 -10 1
N6 0.869 -0.139 0.525 55 24 -6
C7 -0.243 -0.684 0.011 -46 -2 20
O8 -1.346 -0.593 0.539 24 -5 -17
C9 -0.032 -1.455 -1.302 25 -6 10
N10 1.294 -1.248 -1.848 1 12 -17
C11 -0.289 -2.949 -1.039 -19 -12 12
C12 -1.682 -3.370 -0.686 -19 -7 -34
O13 0.628 -3.733 -1.146 14 -3 -5
H14 0.090 4.617 -0.244 1061 1563 -3160
H15 -1.273 3.890 0.643 850 424 -394
H16 -0.068 4.866 1.492 30 -289 -898
H17 -0.947 1.825 1.524 -21 -6 -14
H18 0.276 0.081 2.492 -9 7 2
H19 1.790 0.903 2.041 15 -1 6
H20 1.685 -0.128 -0.070 -35 -2 23
H21 -0.821 -1.102 -1.967 -8 7 -9
H22 1.763 -2.147 -1.900 -3 5 -3
H23 1.254 -0.855 -2.776 -3 -7 15
H24 -2.321 -3.222 -1.559 12 0 16
H25 -1.687 -4.419 -0.408 5 6 2
H26 -2.078 -2.740 0.106 -3 7 10

## COC(=O)[C@@H](O)/C=C\C(=O)C1CCC1

Energy above the relaxed shape: 4968 meV

atom x y z Fx Fy Fz
C1 0.004 -2.665 2.431 478 987 7443
O2 0.053 -1.300 2.004 -871 -681 -80
C3 0.129 -0.422 2.948 906 -816 7222
O4 0.314 -0.701 4.245 -926 1088 -6052
C5 0.043 1.008 2.546 3037 -805 -3436
O6 0.343 1.894 3.490 -251 3770 -1561
C7 1.218 1.211 1.511 -5905 -1760 -6810
C8 0.914 1.085 -0.015 -1924 -155 11018
C9 -0.325 0.810 -0.655 1928 415 254
O10 -1.311 0.515 -0.062 -2787 -791 1240
C11 -0.215 0.893 -2.077 -2445 -2024 -3704
C12 0.556 -0.271 -2.953 509 504 5458
C13 -0.578 -0.227 -3.947 -1528 -3215 2815
C14 -1.534 0.533 -2.908 1107 -1082 -514
H15 0.973 -2.857 3.076 -1849 102 -1587
H16 -0.094 -3.216 1.620 -180 -2455 -3673
H17 -0.903 -2.985 3.248 2223 1503 -2398
H18 -0.872 1.181 2.046 -1126 161 -574
H19 0.357 1.462 4.262 126 -2392 4886
H20 2.137 1.507 1.857 2043 562 745
H21 1.717 1.247 -0.482 5913 1277 -4264
H22 0.173 1.756 -2.471 855 2533 -314
H23 1.642 0.064 -3.080 -1570 -1043 -461
H24 0.433 -1.036 -2.087 813 130 -2207
H25 -0.161 0.336 -4.690 -87 1262 -2744
H26 -0.954 -1.308 -4.137 691 2075 -702
H27 -2.099 1.377 -3.389 181 -958 992
H28 -2.132 -0.279 -2.338 640 1810 -993